**Vibrations of CCCN(C)C(=O)CC=O, C7H13NO2, computed (gas phase, harmonic)**

Vibrational wavenumbers, cm⁻¹: 50, 55, 78, 89, 131, 152, 203, 230, 272, 301, 318, 391, 443, 476, 494, 606, 691, 739, 801, 872, 887, 919, 973, 1026, 1062, 1083, 1110, 1119, 1150, 1158, 1224, 1274, 1292, 1302, 1322, 1386, 1398, 1414, 1426, 1443, 1469, 1484, 1496, 1501, 1505, 1512, 1520, 1536, 1709, 1776, 2956, 3024, 3034, 3038, 3047, 3078, 3081, 3103, 3112, 3126, 3140, 3154, 3165
Zero-point energy: 124.3 kcal/mol
Entropy at 298.15 K (vibrations below 60 cm^-1 counted as 60): 446.7 J/(mol K)
Rotational constants (GHz): 1.442, 1.235, 0.799